## Geometry, computed (isolated molecules, Å, at the energy minimum)

### C#C[C@@H]1CCNC[C@H]1C(=O)Cc1ccc(OC(=O)C2CC2)nn1, C17H19N3O3

42
C#C[C@@H]1CCNC[C@H]1C(=O)Cc1ccc(OC(=O)C2CC2)nn1
C 1.377 -6.061 -0.188
C 1.697 -4.911 -0.364
C 2.061 -3.506 -0.563
C 2.217 -2.783 0.787
C 0.869 -2.589 1.471
N -0.118 -1.915 0.633
C -0.304 -2.596 -0.634
C 0.999 -2.814 -1.435
C 1.514 -1.522 -2.025
O 2.624 -1.087 -1.804
C 0.564 -0.740 -2.926
C -0.024 0.419 -2.167
C 0.788 1.445 -1.660
C 0.178 2.448 -0.952
C -1.206 2.338 -0.805
O -1.938 3.316 -0.167
C -1.593 3.610 1.123
O -0.688 3.074 1.705
C -2.478 4.650 1.670
C -2.782 4.556 3.149
C -1.855 5.610 2.661
N -1.938 1.366 -1.296
N -1.339 0.391 -1.989
H 1.110 -7.077 -0.035
H 3.016 -3.470 -1.088
H 2.679 -1.813 0.601
H 2.887 -3.359 1.425
H 0.453 -3.562 1.743
H 0.990 -2.019 2.391
H 0.144 -0.947 0.488
H -0.722 -3.582 -0.422
H -1.039 -2.051 -1.225
H 0.755 -3.454 -2.290
H -0.251 -1.358 -3.296
H 1.156 -0.373 -3.764
H 1.856 1.423 -1.822
H 0.720 3.274 -0.520
H -3.244 5.015 1.005
H -2.349 3.712 3.662
H -3.777 4.841 3.451
H -2.204 6.629 2.623
H -0.802 5.470 2.852

Rotational constants (GHz): 0.548, 0.122, 0.111

### C#C[C@@H]1CCNC[C@@H]1N[C@@](C=C)(/C=N/O)c1nnsn1, C12H16N6OS

36
C#C[C@@H]1CCNC[C@@H]1N[C@@](C=C)(/C=N/O)c1nnsn1
C -2.967 -1.935 -1.330
C -2.443 -0.888 -1.038
C -1.804 0.384 -0.682
C -2.093 1.462 -1.737
C -1.372 1.157 -3.045
N 0.066 0.967 -2.886
C 0.365 -0.046 -1.883
C -0.285 0.219 -0.523
N 0.027 -0.862 0.415
C 0.991 -0.598 1.461
C 1.288 -1.875 2.230
C 0.932 -3.092 1.827
C 2.278 -0.165 0.797
N 2.701 1.026 0.921
O 3.877 1.211 0.186
C 0.546 0.450 2.476
N -0.598 1.177 2.290
N -0.811 1.995 3.274
S 0.402 1.823 4.379
N 1.218 0.680 3.590
H -3.432 -2.853 -1.589
H -2.201 0.703 0.283
H -3.169 1.538 -1.899
H -1.747 2.422 -1.345
H -1.539 1.957 -3.766
H -1.779 0.240 -3.477
H 0.496 1.844 -2.618
H 0.012 -1.013 -2.248
H 1.447 -0.118 -1.768
H 0.085 1.176 -0.141
H -0.813 -1.270 0.804
H 1.843 -1.731 3.147
H 1.189 -3.957 2.421
H 0.391 -3.247 0.905
H 2.794 -0.903 0.188
H 4.105 2.123 0.381

Rotational constants (GHz): 0.424, 0.228, 0.215

### C#C[C@@H]1CCNC[C@@H]1N[C@](C=C)(/C=N\O)c1nnsn1, C12H16N6OS

36
C#C[C@@H]1CCNC[C@@H]1N[C@](C=C)(/C=N\O)c1nnsn1
C -0.013 -0.202 -3.837
C -0.741 -0.230 -2.875
C -1.581 -0.231 -1.679
C -2.369 1.075 -1.533
C -3.235 1.014 -0.287
N -2.382 0.795 0.871
C -1.687 -0.479 0.797
C -0.756 -0.537 -0.411
N 0.371 0.394 -0.345
C 1.454 0.091 0.601
C 1.223 0.661 1.987
C 0.391 1.668 2.237
C 2.683 0.800 0.051
N 3.900 0.658 0.392
O 4.051 -0.317 1.389
C 1.709 -1.400 0.663
N 2.232 -2.031 -0.439
N 2.328 -3.305 -0.257
S 1.761 -3.673 1.259
N 1.380 -2.158 1.685
H 0.619 -0.192 -4.690
H -2.301 -1.050 -1.776
H -1.673 1.910 -1.453
H -2.986 1.225 -2.419
H -3.985 0.215 -0.410
H -3.771 1.953 -0.155
H -2.923 0.839 1.723
H -1.118 -0.631 1.713
H -2.383 -1.327 0.692
H -0.412 -1.576 -0.501
H 0.778 0.419 -1.275
H 1.856 0.247 2.760
H -0.248 2.071 1.466
H 0.319 2.074 3.237
H 2.509 1.570 -0.690
H 5.003 -0.342 1.509

Rotational constants (GHz): 0.454, 0.246, 0.232

### C#C[C@@H]1CCNC[C@H]1N[C@@](C=C)(/C=N\O)c1nnsn1, C12H16N6OS

36
C#C[C@@H]1CCNC[C@H]1N[C@@](C=C)(/C=N\O)c1nnsn1
C 2.260 -2.497 -1.263
C 1.801 -1.981 -0.275
C 1.235 -1.358 0.922
C 0.958 -2.406 2.006
C 0.351 -1.752 3.233
N -0.862 -1.052 2.838
C -0.573 0.029 1.907
C -0.036 -0.554 0.600
N 0.329 0.495 -0.343
C -0.708 1.109 -1.161
C -1.565 0.153 -1.991
C -1.188 -1.066 -2.365
C -1.641 1.965 -0.317
N -1.367 3.042 0.308
O -0.038 3.426 0.150
C -0.021 1.991 -2.185
N 1.273 1.744 -2.552
N 1.662 2.549 -3.489
S 0.412 3.558 -3.876
N -0.654 2.951 -2.826
H 2.674 -2.947 -2.132
H 1.970 -0.642 1.307
H 0.264 -3.151 1.613
H 1.888 -2.914 2.261
H 1.093 -1.073 3.682
H 0.098 -2.508 3.975
H -1.336 -0.685 3.651
H -1.493 0.578 1.728
H 0.173 0.743 2.286
H -0.788 -1.246 0.205
H 1.086 0.195 -0.945
H -2.514 0.558 -2.327
H -1.828 -1.671 -2.990
H -0.239 -1.488 -2.061
H -2.671 1.651 -0.210
H -0.006 4.253 0.636

Rotational constants (GHz): 0.559, 0.216, 0.184

### C#C[C@@H]1CCNc2onnc21, C7H7N3O

18
C#C[C@@H]1CCNc2onnc21
C 1.637 1.710 1.947
C 1.216 0.699 1.443
C 0.703 -0.515 0.799
C 1.139 -0.592 -0.682
C 0.331 0.351 -1.569
N -1.077 -0.053 -1.563
C -1.555 -0.325 -0.320
O -2.831 -0.436 -0.053
N -2.847 -0.803 1.445
N -1.661 -0.845 1.799
C -0.790 -0.565 0.790
H 2.000 2.593 2.410
H 1.105 -1.381 1.327
H 0.995 -1.614 -1.033
H 2.195 -0.344 -0.763
H 0.449 1.378 -1.210
H 0.693 0.297 -2.593
H -1.702 0.446 -2.173

Rotational constants (GHz): 1.745, 1.100, 0.783

### C#C[C@@H]1CCO[C@@H](C(=O)O[Si](C)(C)C)C1, C11H18O3Si

33
C#C[C@@H]1CCO[C@@H](C(=O)O[Si](C)(C)C)C1
C 1.523 -2.959 -3.359
C 1.426 -1.931 -2.736
C 1.347 -0.687 -1.974
C 2.207 0.418 -2.594
C 2.108 1.674 -1.750
O 2.488 1.438 -0.396
C 1.761 0.421 0.243
C 0.328 0.837 0.556
O -0.199 1.858 0.191
O -0.284 -0.082 1.312
Si -1.893 0.105 1.830
C -2.173 -1.441 2.814
C -2.024 1.620 2.888
C -3.003 0.176 0.346
C 1.801 -0.899 -0.527
H 1.599 -3.862 -3.911
H 0.303 -0.354 -1.973
H 1.879 0.632 -3.611
H 3.243 0.076 -2.639
H 2.795 2.438 -2.106
H 1.094 2.076 -1.780
H 2.242 0.276 1.212
H -2.037 -2.329 2.197
H -1.480 -1.501 3.653
H -3.188 -1.463 3.215
H -1.319 1.578 3.719
H -3.028 1.706 3.307
H -1.816 2.517 2.306
H -4.049 0.186 0.655
H -2.809 1.072 -0.240
H -2.855 -0.695 -0.294
H 1.183 -1.640 -0.026
H 2.830 -1.260 -0.532

Rotational constants (GHz): 0.860, 0.321, 0.271